Tautomeric equilibria (calculated, gas phase, 298.15 K, ±0.5 kcal/mol):

{"tautomer_a": "COC(=O)C=C(O)OP(=O)(O)O", "tautomer_b": "COC(=O)CC(=O)OP(=O)(O)O", "delta_h_a_to_b_kcal_per_mol": -11.0, "delta_g_a_to_b_kcal_per_mol": -10.7}
{"tautomer_a": "COC(O)=CC(=O)OP(=O)(O)O", "tautomer_b": "COC(=O)CC(=O)OP(=O)(O)O", "delta_h_a_to_b_kcal_per_mol": -9.0, "delta_g_a_to_b_kcal_per_mol": -9.0}
{"tautomer_a": "CP(C)C=C(O)OP(=O)(O)O", "tautomer_b": "CP(C)CC(=O)OP(=O)(O)O", "delta_h_a_to_b_kcal_per_mol": -20.5, "delta_g_a_to_b_kcal_per_mol": -20.3}
{"tautomer_a": "CS(=O)C=C(O)OP(=O)(O)O", "tautomer_b": "CS(=O)CC(=O)OP(=O)(O)O", "delta_h_a_to_b_kcal_per_mol": -17.0, "delta_g_a_to_b_kcal_per_mol": -16.7}
{"tautomer_a": "CSC=C(O)OP(=O)(O)O", "tautomer_b": "CSCC(=O)OP(=O)(O)O", "delta_h_a_to_b_kcal_per_mol": -22.0, "delta_g_a_to_b_kcal_per_mol": -21.0}